# Bond strengths, calculated (gas phase, 298.15 K, some bonds left out, ±0.5 kcal/mol)

## O=Cc1ccc(CO)nn1

bond: radicals formed | bond dissociation enthalpy (kcal/mol)
C-H: O=Cc1ccc([CH]O)nn1 + [H] | 78.1
C-O: [CH2]c1ccc(C=O)nn1 + [OH] | 83.7
C-H: O=[C]c1ccc(CO)nn1 + [H] | 94.1
C-C: [CH]=O + OCc1cc[c]nn1 | 95.2
C-C: O=Cc1cc[c]nn1 + [CH2]O | 99.5
O-H: [O]Cc1ccc(C=O)nn1 + [H] | 106.3
C-H: O=Cc1c[c]c(CO)nn1 + [H] | 112.0
C-H: O=Cc1[c]cc(CO)nn1 + [H] | 114.3

## CS(=O)CC(=O)C(=O)O

C-S: C[S]=O + [CH2]C(=O)C(=O)O | 44.0
C-S: [CH3] + O=[S]CC(=O)C(=O)O | 55.0
C-C: CS(=O)C[C]=O + O=[C]O | 80.5
C-C: [CH2]S(C)=O + O=[C]C(=O)O | 85.1
C-H: CS(=O)[CH]C(=O)C(=O)O + [H] | 91.5
C-H: [CH2]S(=O)CC(=O)C(=O)O + [H] | 102.4
C-O: CS(=O)CC(=O)[C]=O + [OH] | 105.8

## COc1cccc(NC(=O)CNC(C)=O)c1

C-O: [CH3] + CC(=O)NCC(=O)Nc1cccc([O])c1 | 65.6
C-C: COc1cccc(N[C]=O)c1 + [CH2]NC(C)=O | 83.7
C-H: COc1cccc(NC(=O)[CH]NC(C)=O)c1 + [H] | 85.2
C-N: COc1cccc([NH])c1 + CC(=O)NC[C]=O | 87.5
C-C: COc1cccc(NC(=O)CN[C]=O)c1 + [CH3] | 91.2
C-N: [CH2]C(=O)Nc1cccc(OC)c1 + CC([NH])=O | 94.3
C-N: COc1cccc(NC(=O)C[NH])c1 + C[C]=O | 96.2
C-H: [CH2]Oc1cccc(NC(=O)CNC(C)=O)c1 + [H] | 97.8
C-H: [CH2]C(=O)NCC(=O)Nc1cccc(OC)c1 + [H] | 98.5
N-H: COc1cccc([N]C(=O)CNC(C)=O)c1 + [H] | 99.2
C-O: C[O] + CC(=O)NCC(=O)Nc1c[c]ccc1 | 102.3
N-H: COc1cccc(NC(=O)C[N]C(C)=O)c1 + [H] | 108.6
C-H: COc1c[c]cc(NC(=O)CNC(C)=O)c1 + [H] | 112.7
C-H: COc1[c]c(NC(=O)CNC(C)=O)ccc1 + [H] | 112.7
C-N: COc1c[c]ccc1 + CC(=O)NCC([NH])=O | 113.3
C-H: COc1[c]ccc(NC(=O)CNC(C)=O)c1 + [H] | 114.0
C-H: COc1cc[c]c(NC(=O)CNC(C)=O)c1 + [H] | 114.7

## CSc1cccc2cc(O)[nH]c12

C-S: [CH3] + Oc1cc2cccc([S])c2[nH]1 | 63.2
O-H: CSc1cccc2cc([O])[nH]c12 + [H] | 70.1
N-H: CSc1cccc2c1[N]C(O)=C2 + [H] | 84.8
C-S: C[S] + Oc1cc2ccc[c]c2[nH]1 | 88.8
C-H: [CH2]Sc1cccc2cc(O)[nH]c12 + [H] | 94.5
C-H: CSc1c[c]cc2cc(O)[nH]c12 + [H] | 112.8
C-H: CSc1cc[c]c2cc(O)[nH]c12 + [H] | 113.2
C-H: CSc1[c]ccc2cc(O)[nH]c12 + [H] | 113.9
C-O: CSc1cccc2c[c][nH]c12 + [OH] | 117.3
C-H: CSc1cccc2[c]c(O)[nH]c12 + [H] | 120.5

## CC(C)c1ncc(Br)cn1

C-C: [CH3] + C[CH]c1ncc(Br)cn1 | 77.5
C-Br: CC(C)c1nc[c]cn1 + [Br] | 82.4
C-H: C[C](C)c1ncc(Br)cn1 + [H] | 85.4
C-C: C[CH]C + Brc1cn[c]nc1 | 101.5
C-H: [CH2]C(C)c1ncc(Br)cn1 + [H] | 102.5
C-H: CC(C)c1n[c]c(Br)cn1 + [H] | 107.1

## N#CCCc1cccc(C(N)=O)c1

C-C: [CH2]C#N + [CH2]c1cccc(C(N)=O)c1 | 72.8
C-H: N#CC[CH]c1cccc(C(N)=O)c1 + [H] | 90.5
C-H: N#C[CH]Cc1cccc(C(N)=O)c1 + [H] | 94.0
C-N: N#CCCc1cccc([C]=O)c1 + [NH2] | 99.6
C-C: N#CCCc1c[c]ccc1 + N[C]=O | 102.1
C-C: [CH2]CC#N + NC(=O)c1c[c]ccc1 | 105.7
C-H: N#CCCc1[c]c(C(N)=O)ccc1 + [H] | 110.7
N-H: N#CCCc1cccc(C([NH])=O)c1 + [H] | 112.3
C-H: N#CCCc1cc[c]c(C(N)=O)c1 + [H] | 112.3
C-H: N#CCCc1[c]ccc(C(N)=O)c1 + [H] | 112.7
C-H: N#CCCc1c[c]cc(C(N)=O)c1 + [H] | 112.9
C-C: [C]#N + [CH2]Cc1cccc(C(N)=O)c1 | 122.8